# Enthalpies of isomers (computed, gas phase, 298.15 K, from a machine-learned potential, ±0.4 kcal/mol)

## C5H11BrO2

isomer,enthalpy above the lowest of these (kcal/mol)
CCC[C@@](O)(Br)OC,0.0
OCCC(Br)CCO,4.0

## C6H10N2O2S

isomer,enthalpy above the lowest of these (kcal/mol)
C=CCNC(=S)NCC(=O)O,0.0
CC(=O)NC[C@@H](C#N)[S@@](C)=O,13.7
CC(=O)N[C@@H](C#N)C[S@](C)=O,14.4
CS(=O)(=O)N1CC[C@@H](C#N)C1,14.5
CS(=O)(=O)[C@@H]1CCN(C#N)C1,25.0
C/N=C(\CC#N)CS(C)(=O)=O,26.7
C/N=C(\CCC#N)S(C)(=O)=O,28.5
C[S@@](=O)COC(=N)CCC#N,33.8
N#CCNS(=O)(=O)CC1CC1,35.3
N#CCS(=O)(=O)NCC1CC1,36.5
C=CCNC(=S)NOC(C)=O,39.6
C#CCNC(=O)[C@@H](N)[S@@](C)=O,48.6